Enthalpies of homolysis, computed (gas phase, 298.15 K, ±2 kJ/mol):

**C=C(COC=CC1CO1)N(C)C**

bond	radicals formed	enthalpy of homolysis (kJ/mol)
C-H	[CH]=C(COC=CC1CO1)N(C)C + [H]	472
C-H	C=C(COC=[C]C1CO1)N(C)C + [H]	465
C-C	[CH]=COCC(=C)N(C)C + [CH]1CO1	459
C-H	C=C(CO[C]=CC1CO1)N(C)C + [H]	455
C-H	C=C(COC=CC1[CH]O1)N(C)C + [H]	432
C-O	C=C(C[O])N(C)C + [CH]=CC1CO1	423
C-H	C=C(COC=C[C]1CO1)N(C)C + [H]	396
C-C	C=[C]N(C)C + [CH2]OC=CC1CO1	396
C-N	C=[C]COC=CC1CO1 + C[N]C	392
C-H	[CH2]N(C)C(=C)COC=CC1CO1 + [H]	380
C-H	C=C([CH]OC=CC1CO1)N(C)C + [H]	367
C-N	C=C(COC=CC1CO1)[N]C + [CH3]	291
C-O	[CH2]C(=C)N(C)C + [O]C=CC1CO1	216

**C=C(COC=CC1CO1)P(C)C**

bond	radicals formed	enthalpy of homolysis (kJ/mol)
C-H	C=C(COC=[C]C1CO1)P(C)C + [H]	464
C-H	C=C(CO[C]=CC1CO1)P(C)C + [H]	460
C-H	[CH]=C(COC=CC1CO1)P(C)C + [H]	458
C-C	[CH]=COCC(=C)P(C)C + [CH]1CO1	454
C-H	C=C(COC=CC1[CH]O1)P(C)C + [H]	432
C-O	C=C(C[O])P(C)C + [CH]=CC1CO1	423
C-H	[CH2]P(C)C(=C)COC=CC1CO1 + [H]	408
C-H	C=C(COC=C[C]1CO1)P(C)C + [H]	400
C-C	C=[C]P(C)C + [CH2]OC=CC1CO1	375
C-H	C=C([CH]OC=CC1CO1)P(C)C + [H]	350
C-P	C=[C]COC=CC1CO1 + C[P]C	345
C-P	C=C(COC=CC1CO1)[P]C + [CH3]	297
C-O	[CH2]C(=C)P(C)C + [O]C=CC1CO1	208

**C=C(COC=CC1CO1)SC**

bond	radicals formed	enthalpy of homolysis (kJ/mol)
C-H	[CH]=C(COC=CC1CO1)SC + [H]	466
C-H	C=C(COC=[C]C1CO1)SC + [H]	464
C-H	C=C(CO[C]=CC1CO1)SC + [H]	453
C-C	[CH]=COCC(=C)SC + [CH]1CO1	452
C-H	C=C(COC=CC1[CH]O1)SC + [H]	431
C-O	C=C(C[O])SC + [CH]=CC1CO1	423
C-H	C=C(COC=C[C]1CO1)SC + [H]	403
C-H	[CH2]SC(=C)COC=CC1CO1 + [H]	396
C-C	C=[C]SC + [CH2]OC=CC1CO1	381
C-H	C=C([CH]OC=CC1CO1)SC + [H]	351
C-S	C=[C]COC=CC1CO1 + C[S]	348
C-S	C=C([S])COC=CC1CO1 + [CH3]	278
C-O	[CH2]C(=C)SC + [O]C=CC1CO1	204

**C=C(COC=CC1CO1)[N+](=O)[O-]**

bond	radicals formed	enthalpy of homolysis (kJ/mol)
C-H	[CH]=C(COC=CC1CO1)[N+](=O)[O-] + [H]	482
C-H	C=C(COC=[C]C1CO1)[N+](=O)[O-] + [H]	464
C-H	C=C(CO[C]=CC1CO1)[N+](=O)[O-] + [H]	461
C-C	[CH]=COCC(=C)[N+](=O)[O-] + [CH]1CO1	453
C-C	C=[C][N+](=O)[O-] + [CH2]OC=CC1CO1	440
C-H	C=C(COC=CC1[CH]O1)[N+](=O)[O-] + [H]	433
C-O	C=C(C[O])[N+](=O)[O-] + [CH]=CC1CO1	423
C-H	C=C(COC=C[C]1CO1)[N+](=O)[O-] + [H]	400
C-H	C=C([CH]OC=CC1CO1)[N+](=O)[O-] + [H]	351
C-N	C=[C]COC=CC1CO1 + O=[N+][O-]	293
C-O	[CH2]C(=C)[N+](=O)[O-] + [O]C=CC1CO1	204

**C=C(COC=CC=O)CC(=O)O**

bond	radicals formed	enthalpy of homolysis (kJ/mol)
C-H	[CH]=C(COC=CC=O)CC(=O)O + [H]	471
C-H	C=C(COC=[C]C=O)CC(=O)O + [H]	471
O-H	C=C(COC=CC=O)CC([O])=O + [H]	457
C-H	C=C(CO[C]=CC=O)CC(=O)O + [H]	456
C-O	C=C(C[C]=O)COC=CC=O + [OH]	453
C-O	C=C(C[O])CC(=O)O + [CH]=CC=O	430
C-C	[CH]=COCC(=C)CC(=O)O + [CH]=O	423
C-C	C=[C]CC(=O)O + [CH2]OC=CC=O	413
C-C	C=[C]COC=CC=O + [CH2]C(=O)O	402
C-H	C=C(COC=C[C]=O)CC(=O)O + [H]	371
C-H	C=C([CH]OC=CC=O)CC(=O)O + [H]	363
C-H	C=C([CH]C(=O)O)COC=CC=O + [H]	358
C-C	[CH2]C(=C)COC=CC=O + O=[C]O	329
C-O	[CH2]C(=C)CC(=O)O + [O]C=CC=O	230

**C=C(COC=CC=O)Cc1ccccc1**

bond	radicals formed	enthalpy of homolysis (kJ/mol)
C-H	C=C(COC=[C]C=O)Cc1ccccc1 + [H]	477
C-H	C=C(COC=CC=O)Cc1cc[c]cc1 + [H]	473
C-H	C=C(COC=CC=O)Cc1[c]cccc1 + [H]	472
C-H	C=C(COC=CC=O)Cc1c[c]ccc1 + [H]	471
C-H	[CH]=C(COC=CC=O)Cc1ccccc1 + [H]	469
C-H	C=C(CO[C]=CC=O)Cc1ccccc1 + [H]	462
C-O	C=C(C[O])Cc1ccccc1 + [CH]=CC=O	438
C-C	[CH]=COCC(=C)Cc1ccccc1 + [CH]=O	423
C-C	C=[C]Cc1ccccc1 + [CH2]OC=CC=O	415
C-C	[CH2]C(=C)COC=CC=O + [c]1ccccc1	381
C-C	C=[C]COC=CC=O + [CH2]c1ccccc1	377
C-H	C=C(COC=C[C]=O)Cc1ccccc1 + [H]	375
C-H	C=C([CH]OC=CC=O)Cc1ccccc1 + [H]	363
C-H	C=C([CH]c1ccccc1)COC=CC=O + [H]	354
C-O	[CH2]C(=C)Cc1ccccc1 + [O]C=CC=O	236